Computed bonds broken and formed (isolated molecules, 298.15 K, bond dissociation enthalpies in kJ/mol, ±2 kJ/mol)

BCCC + methane, C → ethane, CC + BCC
Broken: C-C in BCCC 369, C-H in methane, C 438
Formed: C-C in ethane, CC 377, C-H in BCC 418
ΔH = 807 - 795 = 12 kJ/mol

COC(=O)c1cccc(-c2ccccc2)c1SC + ammonia, N → COC(=O)c1cccc(N)c1SC + benzene, c1ccccc1
Broken: C-C in COC(=O)c1cccc(-c2ccccc2)c1SC 474, N-H in ammonia, N 449
Formed: C-N in COC(=O)c1cccc(N)c1SC 435, C-H in benzene, c1ccccc1 471
ΔH = 923 - 906 = 17 kJ/mol

NS(=O)(=O)C1CCC1 + hydrogen peroxide, OO → water, O + NS(=O)(=O)C1CCC1O
Broken: H-C in NS(=O)(=O)C1CCC1 418, O-O in hydrogen peroxide, OO 210
Formed: H-O in water, O 496, C-O in NS(=O)(=O)C1CCC1O 413
ΔH = 628 - 909 = -281 kJ/mol

C=CCC(=O)CN + hydrogen fluoride, F → NCF + C=CCC=O
Broken: C-C in C=CCC(=O)CN 323, F-H in hydrogen fluoride, F 570
Formed: C-F in NCF 475, C-H in C=CCC=O 372
ΔH = 893 - 847 = 46 kJ/mol

CC#Cc1cccc(C=CCO)c1 + hydrogen chloride, Cl → chloromethane, CCl + C#Cc1cccc(C=CCO)c1
Broken: C-C in CC#Cc1cccc(C=CCO)c1 517, Cl-H in hydrogen chloride, Cl 431
Formed: C-Cl in chloromethane, CCl 350, C-H in C#Cc1cccc(C=CCO)c1 548
ΔH = 948 - 898 = 50 kJ/mol